# Proton affinities, calculated (isolated molecules, 298.15 K, machine-learned potential, ±2 kJ/mol)

## CN(C)CC(=O)C=CCS

ion formed: atom | proton affinity (kJ/mol)
C[NH+](C)CC(=O)C=CCS: N | 970.1

## CN(C)CC(=O)C=CCS(C)(=O)=O

C[NH+](C)CC(=O)C=CCS(C)(=O)=O: N | 986.2
CN(C)CC(=O)C=CCS(C)(=O)=[OH+]: O | 833.8